Conformers (computed, gas phase, atoms numbered as in the SMILES, hydrogens last, ±0.1 kcal/mol)

CS[C@]1(C(=O)[C@@H]2C[C@H](N[C@H](O)NN)[C@H](C)O2)CCOS1

conformer: shape | ΔE (kcal/mol)
1: C1-S2-C3-C4 67°; S2-C3-C4-O5 -123°; C3-C4-C6-C7 -92°; C7-C8-N9-C10 -56°; C8-N9-C10-O11 -150°; hydrogen bond N13-H···O5 2.27 Å | 0.00
2: C1-S2-C3-C4 59°; S2-C3-C4-O5 6°; C3-C4-C6-C7 -152°; C7-C8-N9-C10 77°; C8-N9-C10-O11 54° | 1.78
3: C1-S2-C3-C4 58°; S2-C3-C4-O5 -115°; C3-C4-C6-C7 -113°; C7-C8-N9-C10 170°; C8-N9-C10-O11 -64° | 2.14
4: C1-S2-C3-C4 64°; S2-C3-C4-O5 -119°; C3-C4-C6-C7 -110°; C7-C8-N9-C10 82°; C8-N9-C10-O11 -65° | 2.29
5: C1-S2-C3-C4 -67°; S2-C3-C4-O5 92°; C3-C4-C6-C7 -96°; C7-C8-N9-C10 71°; C8-N9-C10-O11 -67° | 2.66

C#CC/C=C/S[C@H](C=C)C1CC1

1: C2-C3-C4-C5 -5°; C4-C5-S6-C7 -143°; C5-S6-C7-C8 -163°; S6-C7-C8-C9 -124°; S6-C7-C10-C11 -88° | 0.00
2: C2-C3-C4-C5 -119°; C4-C5-S6-C7 143°; C5-S6-C7-C8 64°; S6-C7-C8-C9 -123°; S6-C7-C10-C11 -152° | 0.18
3: C2-C3-C4-C5 2°; C4-C5-S6-C7 171°; C5-S6-C7-C8 -65°; S6-C7-C8-C9 116°; S6-C7-C10-C11 83° | 0.18
4: C2-C3-C4-C5 5°; C4-C5-S6-C7 145°; C5-S6-C7-C8 70°; S6-C7-C8-C9 7°; S6-C7-C10-C11 -78° | 0.60

CC[C@H]1CCC[C@]1(N)C#CF

1: C1-C2-C3-C4 66°; C6-C7-N8-H24 180° | 0.00
2: C1-C2-C3-C4 177°; C6-C7-N8-H24 179° | 0.99
3: C1-C2-C3-C4 65°; C6-C7-N8-H24 -67° | 2.36
4: C1-C2-C3-C4 -36°; C6-C7-N8-H24 -62° | 3.16
5: C1-C2-C3-C4 157°; C6-C7-N8-H24 -172° | 3.84

CC[C@H]1CCC[C@@]1(N)C#CF

1: C1-C2-C3-C4 64°; C6-C7-N8-H24 64° | 0.00
2: C1-C2-C3-C4 74°; C6-C7-N8-H24 -177° | 0.71
3: C1-C2-C3-C4 -180°; C6-C7-N8-H24 61° | 0.96
4: C1-C2-C3-C4 -60°; C6-C7-N8-H24 66° | 1.96
5: C1-C2-C3-C4 152°; C6-C7-N8-H24 -177° | 2.37

C=CCC(=S)OCc1ccncc1

1: C1-C2-C3-C4 -114°; C2-C3-C4-S5 -89°; C3-C4-O6-C7 -173°; C4-O6-C7-C8 78°; O6-C7-C8-C9 31° | 0.00
2: C1-C2-C3-C4 -113°; C2-C3-C4-S5 -96°; C3-C4-O6-C7 -176°; C4-O6-C7-C8 174°; O6-C7-C8-C9 -47° | 0.38
3: C1-C2-C3-C4 -115°; C2-C3-C4-S5 116°; C3-C4-O6-C7 178°; C4-O6-C7-C8 -175°; O6-C7-C8-C9 -136° | 0.51
4: C1-C2-C3-C4 -115°; C2-C3-C4-S5 -86°; C3-C4-O6-C7 -177°; C4-O6-C7-C8 -177°; O6-C7-C8-C9 -143° | 0.63
5: C1-C2-C3-C4 -116°; C2-C3-C4-S5 110°; C3-C4-O6-C7 177°; C4-O6-C7-C8 -180°; O6-C7-C8-C9 -90° | 0.65

C=C(F)C1CC1

1: C1-C2-C4-C5 -22° | 0.00
2: C1-C2-C4-C5 35° | 1.38